Reaction thermochemistry (calculated, gas phase, 298.15 K, from a machine-learned potential, ±0.03 eV)

| reaction | type | heat of reaction (eV) | Gibbs energy of reaction (eV) |
| --- | --- | --- | --- |
| N#CCC=NC[N+](=O)[O-] + [H][H] (hydrogen) ⇌ N#CCCNC[N+](=O)[O-] | hydrogenation of the C=N bond | -1.242 | -0.848 |
| N#CCC=NC[N+](=O)[O-] + C (methane) ⇌ C=NC[N+](=O)[O-] + CCC#N | exchange of groups with methane | 0.224 | 0.135 |
| N#CCC=NC[N+](=O)[O-] + ClCl (chlorine) ⇌ N#CCC=NC(Cl)[N+](=O)[O-] + Cl (hydrogen chloride) | chlorination of a saturated carbon | -1.151 | -1.117 |
| N#CCC=NC[N+](=O)[O-] + 3 [H][H] (hydrogen) ⇌ N#CCC=NCN + 2 O (water) | reduction of the nitro group with hydrogen | -4.748 | -4.597 |